Calculated electron affinities of radicals (isolated molecules, 298.15 K, from a machine-learned potential, ±2 kJ/mol)

radical: anion; electron affinity (kJ/mol)
O=S(=O)([CH]Cc1ccccc1)NCCO: O=S(=O)([CH-]Cc1ccccc1)NCCO; 228
O=S(=O)(CCc1ccccc1)[N]CCO: O=S(=O)(CCc1ccccc1)[N-]CCO; 320
[O]CCNS(=O)(=O)CCc1ccccc1: O=S(=O)(CCc1ccccc1)NCC[O-]; 293
[C]#CN1CCC(C=O)CC1=O: [C-]#CN1CCC(C=O)CC1=O; 281
C#CN1CC[C](C=O)CC1=O: C#CN1CC[C-](C=O)CC1=O; 214
C#CN1CCC(C=O)[CH]C1=O: C#CN1CCC(C=O)[CH-]C1=O; 221
O=C([CH]CCl)C(O)CCl: O=C([CH-]CCl)C(O)CCl; 289
[O]C(CCl)C(=O)CCCl: O=C(CCCl)C([O-])CCl; 302
COC(=O)[CH]OC(=O)c1cccc(S(C)(=O)=O)c1: COC(=O)[CH-]OC(=O)c1cccc(S(C)(=O)=O)c1; 211
[CH2]S(=O)(=O)c1cccc(C(=O)OCC(=O)OC)c1: [CH2-]S(=O)(=O)c1cccc(C(=O)OCC(=O)OC)c1; 248
[CH2]C(=O)C1CC(=O)N(CO)C1: [CH2-]C(=O)C1CC(=O)N(CO)C1; 236
CC(=O)[C]1CC(=O)N(CO)C1: CC(=O)[C-]1CC(=O)N(CO)C1; 202
CC(=O)C1CC(=O)N(C[O])C1: CC(=O)C1CC(=O)N(C[O-])C1; 261
[NH]CCC=Cc1cccc(Cc2ccccc2)c1: [NH-]CCC=Cc1cccc(Cc2ccccc2)c1; 97